Calculated geometry and vibrations (isolated molecules, Å, at the energy minimum)

NC[C@@H](O)/C=C\C(=O)[N+](=O)[O-], C5H8N2O4:

Vibrational wavenumbers, cm⁻¹: 13, 35, 70, 121, 157, 177, 250, 260, 303, 352, 370, 430, 479, 514, 537, 577, 592, 730, 802, 831, 838, 862, 940, 983, 1026, 1045, 1070, 1090, 1138, 1178, 1236, 1302, 1330, 1356, 1359, 1390, 1417, 1461, 1500, 1625, 1659, 1666, 1842, 3019, 3043, 3100, 3174, 3252, 3520, 3610, 3720
Zero-point energy: 378.9 kJ/mol
Entropy at 298.15 K (vibrations below 60 cm^-1 counted as 60): 441.3 J/(mol K)
Rotational constants (GHz): 2.564, 0.520, 0.463

19
C5H8N2O4
O -1.42 -1.36 -0.19
H -0.95 0.98 -2.47
H 1.27 1.56 2.24
O -3.32 -1.97 -1.90
C 1.47 -0.29 0.79
O 0.77 1.90 1.49
C -0.79 0.57 -1.49
H 2.33 0.13 0.26
N -2.60 -1.05 -2.20
C 0.02 1.18 -0.60
C -1.52 -0.64 -1.14
C 0.35 0.75 0.79
H 2.79 -0.90 2.24
H 1.23 -1.16 2.63
N 1.86 -0.51 2.18
H -0.53 0.31 1.26
H 1.14 -1.19 0.27
O -2.62 -0.41 -3.25
H 0.52 2.09 -0.91

Nc1ccc(C(=O)/C=C/[C@@H](N)O)cc1, C10H12N2O2:

Vibrational wavenumbers, cm⁻¹: 25, 33, 69, 97, 113, 152, 205, 223, 257, 286, 317, 327, 367, 380, 414, 422, 489, 510, 541, 568, 602, 642, 649, 697, 758, 819, 829, 846, 852, 868, 887, 922, 965, 995, 1007, 1025, 1036, 1066, 1092, 1146, 1157, 1194, 1199, 1248, 1283, 1312, 1322, 1328, 1358, 1370, 1412, 1440, 1469, 1558, 1624, 1650, 1653, 1670, 1682, 1721, 3004, 3166, 3175, 3176, 3206, 3209, 3229, 3503, 3578, 3601, 3684, 3831
Zero-point energy: 553.3 kJ/mol
Entropy at 298.15 K (vibrations below 60 cm^-1 counted as 60): 487.4 J/(mol K)
Rotational constants (GHz): 1.899, 0.269, 0.239

26
C10H12N2O2
C 0.84 1.19 -0.12
C 2.61 2.95 0.16
H 1.29 4.47 0.46
C -2.51 -2.42 -0.81
H -3.20 -4.77 0.01
C -0.81 -0.73 -0.49
C -0.19 0.53 -0.97
C -1.90 -1.24 -1.20
N 2.28 4.36 0.30
C -0.95 -2.62 1.01
H -2.25 -0.69 -2.06
H 2.52 4.87 -0.54
H -0.58 -3.16 1.87
H 3.57 2.90 -0.37
H -3.37 -2.79 -1.37
C -0.35 -1.44 0.62
H 1.44 2.48 -1.65
H 3.15 3.05 1.98
H 0.98 0.88 0.90
C 1.59 2.18 -0.62
O 2.73 2.38 1.44
H -2.13 -4.90 1.28
O -0.52 1.02 -2.04
N -2.69 -4.28 0.72
H 0.50 -1.08 1.18
C -2.04 -3.13 0.30

Nc1ccc(C(=O)/C=C\[C@@H](N)O)cc1, C10H12N2O2:

Vibrational wavenumbers, cm⁻¹: 28, 48, 90, 117, 120, 170, 259, 274, 282, 325, 338, 374, 388, 418, 427, 446, 484, 512, 542, 563, 615, 646, 658, 700, 743, 801, 821, 832, 852, 868, 891, 967, 969, 994, 1001, 1024, 1040, 1069, 1088, 1131, 1146, 1184, 1196, 1256, 1282, 1323, 1334, 1341, 1363, 1392, 1415, 1466, 1476, 1559, 1621, 1649, 1661, 1672, 1673, 1702, 3050, 3159, 3177, 3178, 3190, 3205, 3209, 3499, 3583, 3586, 3692, 3713
Zero-point energy: 555.5 kJ/mol
Entropy at 298.15 K (vibrations below 60 cm^-1 counted as 60): 473.4 J/(mol K)
Rotational constants (GHz): 2.364, 0.276, 0.256

26
C10H12N2O2
C 2.17 0.45 -1.84
C -0.31 0.91 1.52
H 0.55 0.05 -3.18
H 2.08 0.70 0.23
C -1.14 1.16 2.60
N 2.20 0.68 -4.22
H 1.41 -1.90 -2.62
H -1.58 -2.05 0.51
H 0.44 1.64 1.26
C 1.63 -0.08 -3.15
C 0.39 -0.55 -0.42
C -1.46 -1.16 1.11
N -3.00 0.52 4.00
H 1.81 0.37 -5.10
H -3.07 -1.63 2.45
O 0.09 -1.47 -1.18
C -0.45 -0.25 0.76
O 1.94 -1.46 -3.29
H 3.20 0.51 -4.27
C -2.14 0.25 2.95
C -2.29 -0.92 2.19
H -2.66 1.16 4.69
C 1.61 0.26 -0.64
H -3.46 -0.28 4.40
H -1.03 2.07 3.17
H 3.08 1.03 -1.91